Proton affinities (computed, isolated molecules, 298.15 K, ±0.02 eV)

O=[N+]([O-])C1CCCC(S)C1:

ion formed: atom | proton affinity (eV)
- O=[N+]([O-])C1CCCC([SH2+])C1: S | 8.073

CSc1cc(CO)n[nH]1:

- CSc1cc(CO)[nH+][nH]1: N | 9.686
- C[SH+]c1cc(CO)n[nH]1: S | 8.311

CN(C)c1cncc(C(=O)O)c1:

- CN(C)c1c[nH+]cc(C(=O)O)c1: N | 9.919
- C[NH+](C)c1cncc(C(=O)O)c1: N | 9.375
- CN(C)c1cncc(C(O)=[OH+])c1: O | 8.644

CS(=O)(=O)C=COCCC#N:

- CS(=O)(=[OH+])C=COCCC#N: O | 8.984
- CS(=O)(=O)C=C[OH+]CCC#N: O | 7.403